## Computed electron affinities of radicals (isolated molecules, 298.15 K, machine-learned potential, ±0.03 eV)

| radical | anion | electron affinity (eV) |
| --- | --- | --- |
| CCC(=O)[C]1CS1 | CCC(=O)[C-]1CS1 | 1.763 |
| C[CH]C(=O)C1CS1 | C[CH-]C(=O)C1CS1 | 1.970 |
| [CH2]C(=O)Nc1cccc(NC(=O)C[N+](=O)[O-])c1 | [CH2-]C(=O)Nc1cccc(NC(=O)C[N+](=O)[O-])c1 | 2.322 |
| CC(=O)[N]c1cccc(NC(=O)C[N+](=O)[O-])c1 | CC(=O)[N-]c1cccc(NC(=O)C[N+](=O)[O-])c1 | 3.013 |
| CC(=O)Nc1cccc([N]C(=O)C[N+](=O)[O-])c1 | CC(=O)Nc1cccc([N-]C(=O)C[N+](=O)[O-])c1 | 3.453 |